## Enthalpies of isomers, calculated (gas phase, 298.15 K)

### C8H11BrS (±1.9 kJ/mol)

| isomer | enthalpy above the lowest of these (kJ/mol) |
| --- | --- |
| CC(C)(C)c1cscc1Br | 0 |
| C=CC[C@@H](C=C)S/C=C\Br | 178 |

### C7H11FO (±0.8 kJ/mol)

| isomer | enthalpy above the lowest of these (kJ/mol) |
| --- | --- |
| C=C[C@@H](C)OC/C=C/F | 0 |
| C=C[C@@H](C)OC/C=C\F | 0 |

### C7H9ClO3 (±0.9 kJ/mol)

| isomer | enthalpy above the lowest of these (kJ/mol) |
| --- | --- |
| C=CO[C@@H](/C=C/C(=O)O)CCl | 0 |
| C=CO[C@@H](/C=C\C(=O)O)CCl | 0 |

### C12H13F2NO4 (±1.2 kJ/mol)

| isomer | enthalpy above the lowest of these (kJ/mol) |
| --- | --- |
| N[C@@H]1[C@@H](OC(=O)c2ccoc2)[C@H](C=O)C[C@H]1C(F)F | 0 |
| N[C@@H]1[C@@H](OC(=O)c2ccoc2)[C@@H](C=O)C[C@H]1C(F)F | 3 |
| N[C@@H]1[C@@H](OC(=O)c2ccoc2)[C@H](C=O)C[C@@H]1C(F)F | 7 |
| N[C@@H]1[C@@H](OC(=O)c2ccoc2)[C@@H](C=O)C[C@@H]1C(F)F | 10 |

### C12H10O (±2 kJ/mol)

| isomer | enthalpy above the lowest of these (kJ/mol) |
| --- | --- |
| Oc1cccc(-c2ccccc2)c1 | 0 |
| Oc1ccc(-c2ccccc2)cc1 | 1 |
| C=Cc1ccc2cccc(O)c2c1 | 31 |
| C=Cc1cccc2ccc(O)cc12 | 39 |
| C=Cc1cccc(-c2ccco2)c1 | 113 |
| C=Cc1ccc2cc(C=C)oc2c1 | 126 |
| C#Cc1ccc2cc(CC)oc2c1 | 181 |
| C#Cc1cc2ccc(CC)cc2o1 | 196 |

### C13H18O (±1 kJ/mol)

| isomer | enthalpy above the lowest of these (kJ/mol) |
| --- | --- |
| CC(C)[C@@H]1CO[C@@H](c2ccccc2)C1 | 0 |
| CC(C)[C@@H]1CO[C@H](c2ccccc2)C1 | 0 |